**Vibrations, calculated (isolated molecules, harmonic)**

C=C(C)BCC(=O)OC, C6H11BO2

Vibrational wavenumbers, cm⁻¹: 14, 39, 84, 95, 152, 166, 170, 221, 291, 384, 392, 401, 444, 566, 666, 698, 737, 833, 872, 951, 968, 991, 1007, 1033, 1058, 1066, 1124, 1145, 1186, 1219, 1257, 1308, 1353, 1415, 1424, 1445, 1479, 1492, 1496, 1502, 1510, 1647, 1794, 2613, 3030, 3037, 3065, 3090, 3092, 3114, 3122, 3146, 3177, 3218
Zero-point energy: 429.5 kJ/mol
Entropy at 298.15 K (vibrations below 60 cm^-1 counted as 60): 435.0 J/(mol K)
Rotational constants (GHz): 3.866, 0.651, 0.629

ON[C@]12CCCS[C@@H]1CCC[C@H]1OCN[C@@H]12, C11H20N2O2S

Vibrational wavenumbers, cm⁻¹: 57, 89, 107, 117, 136, 175, 210, 229, 265, 279, 291, 303, 322, 334, 354, 369, 386, 428, 460, 476, 486, 569, 643, 674, 696, 718, 722, 805, 814, 835, 843, 894, 917, 926, 927, 942, 963, 978, 1003, 1010, 1035, 1052, 1067, 1085, 1091, 1100, 1124, 1137, 1145, 1159, 1170, 1182, 1210, 1220, 1233, 1245, 1267, 1280, 1295, 1312, 1315, 1323, 1340, 1353, 1362, 1380, 1383, 1384, 1391, 1393, 1400, 1405, 1426, 1468, 1476, 1480, 1488, 1490, 1494, 1499, 1504, 1541, 2994, 3019, 3020, 3030, 3032, 3034, 3035, 3038, 3040, 3046, 3069, 3078, 3084, 3101, 3104, 3107, 3135, 3469, 3500, 3823
Zero-point energy: 832.7 kJ/mol
Entropy at 298.15 K (vibrations below 60 cm^-1 counted as 60): 496.5 J/(mol K)
Rotational constants (GHz): 0.790, 0.414, 0.328

O/N=C(/COC(F)(F)F)Oc1ccccc1, C9H8F3NO3

Vibrational wavenumbers, cm⁻¹: 16, 25, 29, 49, 99, 123, 145, 194, 226, 293, 330, 344, 397, 415, 418, 440, 454, 500, 527, 612, 621, 625, 651, 683, 700, 756, 764, 814, 835, 903, 911, 960, 979, 988, 999, 1021, 1045, 1052, 1092, 1099, 1171, 1187, 1194, 1236, 1263, 1275, 1306, 1320, 1340, 1354, 1399, 1459, 1493, 1506, 1530, 1644, 1650, 1720, 3074, 3152, 3186, 3194, 3202, 3210, 3216, 3838
Zero-point energy: 444.1 kJ/mol
Entropy at 298.15 K (vibrations below 60 cm^-1 counted as 60): 504.1 J/(mol K)
Rotational constants (GHz): 0.924, 0.284, 0.249

O/N=C(\COC(F)(F)F)Oc1ccccc1, C9H8F3NO3

Vibrational wavenumbers, cm⁻¹: 16, 21, 28, 33, 84, 91, 170, 227, 260, 276, 304, 340, 383, 418, 420, 445, 468, 494, 566, 583, 621, 625, 648, 665, 701, 709, 765, 819, 843, 860, 899, 926, 982, 1003, 1014, 1023, 1042, 1048, 1092, 1102, 1172, 1180, 1194, 1231, 1236, 1309, 1319, 1322, 1343, 1346, 1418, 1431, 1490, 1502, 1529, 1644, 1647, 1725, 3110, 3177, 3187, 3195, 3205, 3211, 3216, 3853
Zero-point energy: 443.8 kJ/mol
Entropy at 298.15 K (vibrations below 60 cm^-1 counted as 60): 504.7 J/(mol K)
Rotational constants (GHz): 1.025, 0.301, 0.271

CCCC(=O)CCOC, C7H14O2

Vibrational wavenumbers, cm⁻¹: 31, 43, 88, 106, 126, 180, 214, 234, 284, 295, 338, 433, 450, 549, 632, 735, 837, 846, 886, 908, 974, 1035, 1049, 1069, 1109, 1129, 1162, 1172, 1190, 1210, 1252, 1258, 1281, 1305, 1360, 1379, 1409, 1414, 1418, 1455, 1476, 1481, 1490, 1500, 1505, 1512, 1516, 1530, 1771, 2992, 3000, 3017, 3034, 3038, 3048, 3057, 3065, 3065, 3091, 3112, 3123, 3128, 3143
Zero-point energy: 535.6 kJ/mol
Entropy at 298.15 K (vibrations below 60 cm^-1 counted as 60): 434.5 J/(mol K)
Rotational constants (GHz): 2.162, 1.030, 0.830

CC(=O)C[C@H](N)C(=O)NCC#N, C7H11N3O2

Vibrational wavenumbers, cm⁻¹: 17, 34, 47, 72, 93, 133, 191, 202, 242, 306, 320, 336, 343, 348, 450, 478, 498, 563, 588, 645, 661, 761, 824, 839, 879, 896, 928, 988, 999, 1041, 1071, 1127, 1141, 1192, 1210, 1242, 1264, 1295, 1326, 1383, 1386, 1409, 1419, 1445, 1473, 1478, 1485, 1562, 1650, 1745, 1767, 2298, 3039, 3045, 3055, 3069, 3106, 3117, 3124, 3166, 3511, 3594, 3605
Zero-point energy: 487.6 kJ/mol
Entropy at 298.15 K (vibrations below 60 cm^-1 counted as 60): 478.9 J/(mol K)
Rotational constants (GHz): 2.056, 0.459, 0.432